# Reaction energies (calculated, gas phase, 298.15 K, machine-learned potential, ±1 kcal/mol)

reaction: type; ΔH (kcal/mol)
- CC(=O)NC(NC(=O)c1ccccc1)OC(C)=O + chlorine, ClCl -> CC(=O)OC(NC(=O)CCl)NC(=O)c1ccccc1 + hydrogen chloride, Cl: chlorination of a saturated carbon; -20.8
- CC(=O)NC(NC(=O)c1ccccc1)OC(C)=O + methane, C -> CC(=O)NC(NC=O)OC(C)=O + toluene, Cc1ccccc1: exchange of groups with methane; 9.3
- CC(=O)NC(NC(=O)c1ccccc1)OC(C)=O + chlorine, ClCl -> CC(=O)NC(NC(=O)c1ccccc1Cl)OC(C)=O + hydrogen chloride, Cl: chlorination of the aromatic ring; -23.0
- CC(=O)NC(NC(=O)c1ccccc1)OC(C)=O + chlorine, ClCl -> CC(=O)NC(NC(=O)c1ccccc1)OC(=O)CCl + hydrogen chloride, Cl: chlorination of a saturated carbon; -22.9